Geometry (computed, gas phase, Å, at the energy minimum):

26
C12H9N3O2
N -1.710 1.582 2.037
H 1.357 -0.284 3.169
C 0.722 -0.381 1.124
H 0.757 -2.125 -4.667
H -0.410 -0.322 2.949
C -0.806 -1.845 -3.202
C -1.822 3.728 2.057
C -0.076 -1.111 -1.019
H -2.131 -1.482 -1.564
C 0.535 -1.841 -3.648
N -2.548 2.696 1.837
C 0.532 0.043 2.544
C 1.551 -1.480 -2.802
N 2.311 -0.757 -0.659
C 1.267 -1.106 -1.467
H -2.099 4.764 2.006
C -0.330 -0.733 0.318
O -0.536 3.428 2.398
C 2.029 -0.414 0.574
O 0.563 1.490 2.675
H 2.584 -1.467 -3.121
C -0.566 2.083 2.362
H -1.595 -2.132 -3.883
H -1.344 -0.705 0.695
H 2.871 -0.142 1.203
C -1.108 -1.486 -1.914

Structure: c1ccc2ncc(COc3nnco3)cc2c1

23
C11H7N3S2
C 1.464 -0.479 0.060
N -0.399 -1.026 1.541
C 0.779 -1.360 0.932
H 0.787 -3.289 1.864
H -1.827 0.415 1.789
H 1.371 1.487 -0.857
C -3.473 3.252 -0.980
H 3.196 -0.215 -1.201
C 1.327 -2.636 1.195
S -1.014 2.703 0.222
H -3.449 4.297 -0.712
C 0.887 0.789 -0.186
C -2.468 2.286 -0.667
H 2.923 -3.990 0.812
C -0.897 0.158 1.297
N -2.742 1.075 -1.108
S -4.185 1.166 -1.868
H 4.119 -2.451 -0.720
N -4.488 2.753 -1.654
C 2.508 -3.014 0.607
C 3.190 -2.137 -0.265
C -0.290 1.108 0.431
C 2.680 -0.893 -0.534

Structure: c1ccc2ncc(Sc3cnsn3)cc2c1